**Vibrations, computed (gas phase, harmonic)**

O=C(O)C[C@@H](Cl)CCC(F)(F)F, C6H8ClF3O2:

Frequencies (harmonic, cm-1): 27, 39, 49, 85, 116, 127, 162, 220, 282, 298, 358, 388, 434, 502, 533, 544, 574, 619, 663, 672, 722, 814, 859, 901, 905, 1006, 1065, 1087, 1114, 1154, 1165, 1183, 1232, 1247, 1288, 1290, 1323, 1334, 1360, 1394, 1430, 1441, 1467, 1484, 1498, 1814, 3054, 3067, 3075, 3101, 3110, 3122, 3136, 3766
Zero-point energy: 381 kJ/mol
Entropy at 298.15 K (vibrations below 60 cm^-1 counted as 60): 471.8 J/(mol K)
Rotational constants (GHz): 1.058, 0.401, 0.320

O=C(O)CCC[C@@H](Cl)C1CCC1, C9H15ClO2:

Frequencies (harmonic, cm-1): 31, 38, 56, 68, 113, 137, 142, 224, 244, 252, 288, 336, 456, 508, 518, 535, 621, 652, 659, 678, 768, 782, 792, 858, 891, 910, 941, 966, 980, 1016, 1029, 1048, 1093, 1116, 1128, 1147, 1163, 1198, 1210, 1239, 1255, 1260, 1263, 1275, 1279, 1291, 1315, 1320, 1342, 1365, 1388, 1420, 1429, 1467, 1479, 1483, 1491, 1497, 1519, 1814, 3027, 3038, 3052, 3055, 3066, 3069, 3069, 3074, 3083, 3094, 3111, 3118, 3127, 3139, 3770
Zero-point energy: 608 kJ/mol
Entropy at 298.15 K (vibrations below 60 cm^-1 counted as 60): 480.3 J/(mol K)
Rotational constants (GHz): 1.496, 0.340, 0.303

O=C[C@@H](Cl)CCBr, C4H6BrClO:

Frequencies (harmonic, cm-1): 38, 68, 120, 191, 209, 311, 372, 427, 590, 612, 709, 834, 876, 980, 1023, 1056, 1128, 1163, 1217, 1263, 1293, 1331, 1399, 1417, 1468, 1487, 1783, 2974, 3052, 3077, 3105, 3115, 3179
Zero-point energy: 250 kJ/mol
Entropy at 298.15 K (vibrations below 60 cm^-1 counted as 60): 389.9 J/(mol K)
Rotational constants (GHz): 2.280, 0.688, 0.592